# Heats of reaction, computed (gas phase, 298.15 K, ±2 kJ/mol)

reaction: type, heat of reaction (kJ/mol), Gibbs energy of reaction (kJ/mol)
C=CCC(=O)N=CBr + C=CC=C (1,3-butadiene) -> O=C(CC1CC=CCC1)N=CBr: Diels-Alder reaction with 1,3-butadiene, -172.6, -107.6
C=CCC(=O)N=CBr + [H][H] (hydrogen) -> C=CCC(=O)NCBr: hydrogenation of the C=N bond, -136.6, -98.3
C=CCC(=O)N=CBr + Cl (hydrogen chloride) -> CC(Cl)CC(=O)N=CBr: addition of hydrogen chloride to the C=C bond, -75.8, -28.4
C=CCC(=O)N=CBr + [H][H] (hydrogen) -> CCCC(=O)N=CBr: hydrogenation of the C=C bond, -132.1, -94.4
C=CCC(=O)N=CBr + Cl (hydrogen chloride) -> C=CCC(=O)N=CCl + Br (hydrogen bromide): exchange of bromine for chlorine, 5.7, 5.1
C=CCC(=O)N=CBr + C (methane) -> C=C (ethylene) + CCC(=O)N=CBr: exchange of groups with methane, 15.3, 11.5
C=CCC(=O)N=CBr + BrBr (bromine) -> O=C(CC(Br)CBr)N=CBr: addition of bromine to the C=C bond, -118.3, -67.4
C=CCC(=O)N=CBr + O (water) -> O=C(CCCO)N=CBr: addition of water to the C=C bond, -43.9, 6.6
C=CCC=NC(C)=O + Br (hydrogen bromide) -> CC(=O)N=CCC(C)Br: addition of hydrogen bromide to the C=C bond, -82.9, -35.9
C=CCC=NC(C)=O + Cl (hydrogen chloride) -> CC(=O)N=CCC(C)Cl: addition of hydrogen chloride to the C=C bond, -75.5, -28.9
C=CCC=NC(C)=O + [H][H] (hydrogen) -> CCCC=NC(C)=O: hydrogenation of the C=C bond, -128.6, -92.6
C=CCC=NC(C)=O + ClCl (chlorine) -> C=CCC=NC(=O)CCl + Cl (hydrogen chloride): chlorination of a saturated carbon, -100.3, -96.1
C=CCC=NC(C)=O + C (methane) -> C=CC (propene) + CC=NC(C)=O: exchange of groups with methane, 5.4, -2.7
C=CCC=NC(C)=O + Cl (hydrogen chloride) -> CC(=O)N=CCCCCl: addition of hydrogen chloride to the C=C bond, -67.8, -20.6
C=CCC=NC(C)=O + ClCl (chlorine) -> C=CC(Cl)C=NC(C)=O + Cl (hydrogen chloride): chlorination of a saturated carbon, -117.0, -114.5
C=CCC=NC(C)=O + BrBr (bromine) -> CC(=O)N=CCC(Br)CBr: addition of bromine to the C=C bond, -124.7, -74.6